Tautomers (calculated, gas phase, 298.15 K, machine-learned potential, ±0.6 kcal/mol)

| tautomer A | tautomer B | ΔH (A to B) (kcal/mol) | ΔG (A to B) (kcal/mol) | B at equilibrium (%) |
| --- | --- | --- | --- | --- |
| CC(=O)Oc1ccc(S)cc1C(C)(C)C | C=C(O)OC1=C(C(C)(C)C)CC(=S)C=C1 | 48.2 | 49.5 | <1 |
| CC(=O)Oc1ccc(S)cc1C(C)(C)C | CC(=O)OC1=C(C(C)(C)C)CC(=S)C=C1 | 24.3 | 25.1 | <1 |
| CC(=O)Oc1ccc(S)cc1C(C)(C)C | C=C(O)Oc1ccc(S)cc1C(C)(C)C | 24.2 | 25.1 | <1 |
| CC(=O)c1cc(C(N)=O)ccc1S(C)(=O)=O | CC(=O)c1cc(C(=N)O)ccc1S(C)(=O)=O | 11.5 | 11.8 | <1 |
| CC(=O)c1cc(C(N)=O)ccc1S(C)(=O)=O | C=C(O)c1cc(C(=N)O)ccc1S(C)(=O)=O | 21.8 | 22.9 | <1 |
| CC(=O)c1cc(C(N)=O)ccc1S(C)(=O)=O | C=C(O)c1cc(C(N)=O)ccc1S(C)(=O)=O | 10.4 | 11.2 | <1 |
| CC(=O)c1cc(O)ccc1C(N)=O | C=C(O)C1=C(C(=N)O)C=CC(=O)C1 | 41.4 | 41.2 | <1 |
| CC(=O)c1cc(O)ccc1C(N)=O | CC(=O)C1=C(C(N)=O)C=CC(=O)C1 | 18.0 | 17.7 | <1 |
| CC(=O)c1cc(O)ccc1C(N)=O | CC(=O)C1=CC(=O)C=CC1C(N)=O | 15.2 | 15.4 | <1 |
| CC(=O)c1cc(O)ccc1C(N)=O | CC(=O)C1=CC(=O)C=CC1C(=N)O | 28.2 | 28.9 | <1 |
| CC(=O)c1ccc(C(N)=O)cc1C#N | C=C(O)c1ccc(C(N)=O)cc1C#N | 10.6 | 10.7 | <1 |
| CC(=O)c1ccc(C(N)=O)cc1C#N | CC(=O)c1ccc(C(=N)O)cc1C#N | 11.4 | 11.6 | <1 |
| CC(=O)c1ccc(C(N)=O)cc1C#N | C=C(O)c1ccc(C(=N)O)cc1C#N | 22.3 | 22.6 | <1 |